# Bond dissociation enthalpy by substituent, computed (isolated molecules, 298.15 K, ±0.6 kcal/mol)

| substituent | molecule | product | bond dissociation enthalpy (kcal/mol) |
| --- | --- | --- | --- |
| 4-fluorophenyl | CCCC(C#N)c1ccc(F)cc1 | CCC[C](C#N)c1ccc(F)cc1 + [H] | 81.3 |
| formyl | CCCC(C#N)C=O | CCC[C](C#N)C=O + [H] | 83.8 |
| cyclobutyl | CCCC(C#N)C1CCC1 | CCC[C](C#N)C1CCC1 + [H] | 90.0 |
| nitro | CCCC(C#N)[N+](=O)[O-] | CCC[C](C#N)[N+](=O)[O-] + [H] | 90.0 |
| methyl | CCCC(C)C#N | CCC[C](C)C#N + [H] | 90.1 |
| H | CCCCC#N | CCC[CH]C#N + [H] | 93.2 |

| substituent | molecule | product | bond dissociation enthalpy (kcal/mol) |
| --- | --- | --- | --- |
| methylsulfonyl | COC(O)(CS(C)(=O)=O)[Si](C)(C)C | C[O] + C[Si](C)(C)[C](O)CS(C)(=O)=O | 75.3 |
| trifluoromethoxy | COC(O)(COC(F)(F)F)[Si](C)(C)C | C[O] + C[Si](C)(C)[C](O)COC(F)(F)F | 80.9 |
| 4-fluorophenyl | COC(O)(Cc1ccc(F)cc1)[Si](C)(C)C | C[O] + C[Si](C)(C)[C](O)Cc1ccc(F)cc1 | 81.5 |
| propynyl | CC#CCC(O)(OC)[Si](C)(C)C | CC#CC[C](O)[Si](C)(C)C + C[O] | 81.6 |
| 2-furyl | COC(O)(Cc1ccco1)[Si](C)(C)C | C[O] + C[Si](C)(C)[C](O)Cc1ccco1 | 81.7 |
| H | COC(C)(O)[Si](C)(C)C | C[O] + C[C](O)[Si](C)(C)C | 81.8 |

| substituent | molecule | product | bond dissociation enthalpy (kcal/mol) |
| --- | --- | --- | --- |
| acetoxy | CC(=O)OC(O)C(=O)Cc1ccc(F)cc1 | CC(=O)OC([O])C(=O)Cc1ccc(F)cc1 + [H] | 103.4 |
| cyclopropyl | O=C(Cc1ccc(F)cc1)C(O)C1CC1 | [O]C(C(=O)Cc1ccc(F)cc1)C1CC1 + [H] | 105.8 |
| H | O=C(CO)Cc1ccc(F)cc1 | [O]CC(=O)Cc1ccc(F)cc1 + [H] | 107.0 |
| 2-oxopropyl | CC(=O)CC(O)C(=O)Cc1ccc(F)cc1 | CC(=O)CC([O])C(=O)Cc1ccc(F)cc1 + [H] | 107.0 |
| ethynyl | C#CC(O)C(=O)Cc1ccc(F)cc1 | C#CC([O])C(=O)Cc1ccc(F)cc1 + [H] | 108.0 |
| carboxy | O=C(O)C(O)C(=O)Cc1ccc(F)cc1 | [O]C(C(=O)O)C(=O)Cc1ccc(F)cc1 + [H] | 110.8 |